Enthalpies of homolysis of CC(C)NC(=O)NS(C)=O, calculated (gas phase, 298.15 K, from a machine-learned potential, ±0.5 kcal/mol):

bond: radicals formed | enthalpy of homolysis (kcal/mol)
C-C: methyl radical, [CH3] + C[CH]NC(=O)NS(C)=O | 84.6
C-N: isopropyl radical, C[CH]C + CS(=O)NC([NH])=O | 94.6
C-N: CC(C)[NH] + CS(=O)N[C]=O | 96.9
C-N: CC(C)N[C]=O + CS([NH])=O | 81.5
N-S: CC(C)NC([NH])=O + C[S]=O | 57.4
C-S: CC(C)NC(=O)N[S]=O + methyl radical, [CH3] | 53.1
C-H: [CH2]C(C)NC(=O)NS(C)=O + hydrogen atom, [H] | 102.9
C-H: C[C](C)NC(=O)NS(C)=O + hydrogen atom, [H] | 94.7
N-H: CC(C)[N]C(=O)NS(C)=O + hydrogen atom, [H] | 105.4
N-H: CC(C)NC(=O)[N]S(C)=O + hydrogen atom, [H] | 93.8
C-H: [CH2]S(=O)NC(=O)NC(C)C + hydrogen atom, [H] | 102.6